A distorted molecule: computed positions (Å) and forces (eV/Å, ±0.009); atoms in the order of the SMILES, hydrogens last

**CC(=O)O[C@H](O)Cc1ccc(C(F)(F)F)cc1**

Energy above the relaxed shape: 1.390 eV

atom  x (Å)   y (Å)   z (Å)   Fx (eV/Å)  Fy (eV/Å)  Fz (eV/Å)
C1    -2.772  -1.672  2.067   -0.006     -0.029     -0.003
C2    -1.344  -2.111  1.972   -0.043     0.004      0.002
O3    -0.955  -3.252  2.046   0.019      -0.012     -0.006
O4    -0.519  -1.066  1.793   0.000      0.025      0.005
C5    0.868   -1.421  1.617   -0.003     -0.044     -0.065
O6    1.396   -1.970  2.771   0.005      0.018      0.005
C7    1.606   -0.136  1.313   0.189      -0.117     -0.278
C8    1.130   0.519   0.047   -2.818     1.958      3.436
C9    1.549   0.339   -1.170  8.807      -7.721     -0.220
C10   1.265   0.781   -2.357  -2.455     2.699      -3.246
C11   0.226   1.700   -2.314  -0.502     0.543      -0.727
C12   -0.294  2.331   -3.569  -0.147     0.112      0.062
F13   0.528   2.154   -4.607  0.026      -0.031     0.009
F14   -0.473  3.651   -3.423  0.005      0.024      -0.028
F15   -1.486  1.823   -3.921  0.019      -0.016     -0.016
C16   -0.368  2.033   -1.099  -0.036     0.054      -0.025
C17   0.084   1.443   0.071   -0.575     0.378      0.800
H18   -3.406  -2.536  2.235   0.015      0.017      -0.005
H19   -2.880  -0.960  2.882   0.000      0.007      0.006
H20   -3.056  -1.168  1.145   -0.003     0.001      0.003
H21   0.909   -2.125  0.784   0.002      0.012      0.006
H22   0.982   -2.834  2.875   0.005      0.011      -0.007
H23   2.663   -0.384  1.243   0.018      -0.012     -0.044
H24   1.475   0.527   2.169   -0.027     0.034      -0.072
H25   2.530   -0.510  -1.210  -2.590     2.217      0.125
H26   1.728   0.532   -3.300  0.171      -0.205     0.297
H27   -1.172  2.755   -1.072  0.021      -0.019     -0.002
H28   -0.377  1.698   1.015   -0.098     0.093      -0.013